# Computed enthalpies of homolysis of ClC=CC=CBr (isolated molecules, 298.15 K, machine-learned potential, ±0.4 kcal/mol)

bond	radicals formed	enthalpy of homolysis (kcal/mol)
C-Cl	chlorine atom ([Cl]) + [CH]=CC=CBr	96.0
C-C	[CH]=CCl + [CH]=CBr	116.8
C-Br	[CH]=CC=CCl + bromine atom ([Br])	81.9
C-H	Cl[C]=CC=CBr + hydrogen atom ([H])	109.8
C-H	ClC=[C]C=CBr + hydrogen atom ([H])	103.4
C-H	ClC=C[C]=CBr + hydrogen atom ([H])	101.6
C-H	ClC=CC=[C]Br + hydrogen atom ([H])	109.4